Proton affinities of O=S(=O)(NCC1CC1)c1cccc(F)c1 (calculated, isolated molecules, 298.15 K, from a machine-learned potential, ±3 kJ/mol)

ion formed: atom | proton affinity (kJ/mol)
O=S(=[OH+])(NCC1CC1)c1cccc(F)c1: O | 826.5